## Bond lengths and angles, computed (gas phase, atoms numbered as in the SMILES, hydrogens last)

### CSC(F)(F)c1nscc1/C=N/[C@@H]1C[C@@]1([N+](=O)[O-])[Si](C)(C)C

bond: length (Å)
C1-S2: 1.805
S2-C3: 1.788
C3-F4: 1.369
C3-F5: 1.370
C3-C6: 1.504
C6:N7: 1.315
N7:S8: 1.639
S8:C9: 1.689
C9:C10: 1.376
C10-C11: 1.463
C11=N12: 1.275
N12-C13: 1.414
C13-C14: 1.498
C14-C15: 1.496
C15-N16: 1.480
N16=O17: 1.217
N16-O18: 1.228
C15-Si19: 1.890
Si19-C20: 1.859
Si19-C21: 1.860
Si19-C22: 1.867
C10:C6: 1.424
C15-C13: 1.530

angle: value (degrees)
C1-S2-C3: 97.0
S2-C3-F4: 111.4
S2-C3-F5: 111.3
S2-C3-C6: 112.1
F4-C3-F5: 103.9
F4-C3-C6: 108.9
F5-C3-C6: 108.9
C3-C6-N7: 118.9
C3-C6-C10: 124.2
N7-C6-C10: 116.8
C6-N7-S8: 109.0
N7-S8-C9: 95.8
S8-C9-C10: 109.4
C9-C10-C11: 124.4

### CSC(F)(F)c1nscc1/C=N\[C@@H]1C[C@@]1([N+](=O)[O-])[Si](C)(C)C

bond: length (Å)
C1-S2: 1.803
S2-C3: 1.810
C3-F4: 1.345
C3-F5: 1.357
C3-C6: 1.504
C6:N7: 1.316
N7:S8: 1.642
S8:C9: 1.697
C9:C10: 1.372
C10-C11: 1.486
C11=N12: 1.274
N12-C13: 1.430
C13-C14: 1.496
C14-C15: 1.500
C15-N16: 1.478
N16=O17: 1.229
N16-O18: 1.218
C15-Si19: 1.892
Si19-C20: 1.862
Si19-C21: 1.860
Si19-C22: 1.866
C10:C6: 1.425
C15-C13: 1.519

angle: value (degrees)
C1-S2-C3: 98.3
S2-C3-F4: 111.1
S2-C3-F5: 105.8
S2-C3-C6: 112.8
F4-C3-F5: 107.6
F4-C3-C6: 110.3
F5-C3-C6: 109.0
C3-C6-N7: 119.5
C3-C6-C10: 123.5
N7-C6-C10: 116.9
C6-N7-S8: 109.0
N7-S8-C9: 95.6
S8-C9-C10: 109.3
C9-C10-C11: 122.8

### CS[C@@](F)(SCO)[C@@](CCl)(CC(=O)O)c1ncnn1C(F)(F)F

bond: length (Å)
C1-S2: 1.804
S2-C3: 1.839
C3-F4: 1.386
C3-S5: 1.811
S5-C6: 1.824
C6-O7: 1.397
C3-C8: 1.570
C8-C9: 1.546
C9-Cl10: 1.784
C8-C11: 1.539
C11-C12: 1.503
C12=O13: 1.206
C12-O14: 1.341
C8-C15: 1.522
C15:N16: 1.315
N16:C17: 1.356
C17:N18: 1.309
N18:N19: 1.364
N19-C20: 1.440
C20-F21: 1.325
C20-F22: 1.312
C20-F23: 1.326
N19:C15: 1.374

angle: value (degrees)
C1-S2-C3: 104.2
S2-C3-F4: 101.4
S2-C3-S5: 113.2
S2-C3-C8: 114.0
F4-C3-S5: 108.9
F4-C3-C8: 105.3
S5-C3-C8: 112.9
C3-S5-C6: 98.9
S5-C6-O7: 115.5
C3-C8-C9: 109.2
C3-C8-C11: 109.0
C3-C8-C15: 108.7
C9-C8-C11: 110.7
C9-C8-C15: 112.9

### CS[C@@](F)(SCO)[C@](CCl)(CC(=O)O)c1ncnn1C(F)(F)F

bond: length (Å)
C1-S2: 1.807
S2-C3: 1.813
C3-F4: 1.399
C3-S5: 1.818
S5-C6: 1.819
C6-O7: 1.396
C3-C8: 1.563
C8-C9: 1.551
C9-Cl10: 1.785
C8-C11: 1.534
C11-C12: 1.505
C12=O13: 1.203
C12-O14: 1.344
C8-C15: 1.527
C15:N16: 1.314
N16:C17: 1.356
C17:N18: 1.308
N18:N19: 1.363
N19-C20: 1.435
C20-F21: 1.323
C20-F22: 1.316
C20-F23: 1.327
N19:C15: 1.377

angle: value (degrees)
C1-S2-C3: 104.2
S2-C3-F4: 108.2
S2-C3-S5: 106.8
S2-C3-C8: 116.9
F4-C3-S5: 108.5
F4-C3-C8: 106.6
S5-C3-C8: 109.7
C3-S5-C6: 98.6
S5-C6-O7: 114.1
C3-C8-C9: 111.1
C3-C8-C11: 108.5
C3-C8-C15: 107.8
C9-C8-C11: 111.7
C9-C8-C15: 111.0